Bonds broken and formed (computed, isolated molecules, 298.15 K, bond dissociation enthalpies in kcal/mol, ±0.5 kcal/mol)

COC1COC(C2CC2)C1 + Cl -> ClC1COC(C2CC2)C1 + CO; broken C-O in COC1COC(C2CC2)C1 85.1, Cl-H in Cl 103.0; formed C-Cl in ClC1COC(C2CC2)C1 83.2, O-H in CO 104.7; ΔH 188.1 - 187.9 = 0.2 kcal/mol